# Bond strengths (calculated, isolated molecules, 298.15 K, some bonds left out, from a machine-learned potential, ±0.5 kcal/mol)

## CC(C)C1COC(C(=O)O)C1

bond: radicals formed | bond dissociation enthalpy (kcal/mol)
C-C: [CH3] (methyl radical) + C[CH]C1COC(C(=O)O)C1 | 88.5
C-C: C[CH]C (isopropyl radical) + O=C(O)C1C[CH]CO1 | 87.5
C-C: CC(C)C1C[CH]OC1 + O=[C]O | 87.3
C-O: CC(C)C1COC([C]=O)C1 + [OH] (hydroxyl radical) | 109.7
C-H: [CH2]C(C)C1COC(C(=O)O)C1 + [H] (hydrogen atom) | 102.3
C-H: C[C](C)C1COC(C(=O)O)C1 + [H] (hydrogen atom) | 97.8
C-H: CC(C)[C]1COC(C(=O)O)C1 + [H] (hydrogen atom) | 98.0
C-H: CC(C)C1[CH]OC(C(=O)O)C1 + [H] (hydrogen atom) | 95.8
C-H: CC(C)C1CO[C](C(=O)O)C1 + [H] (hydrogen atom) | 84.6
C-H: CC(C)C1[CH]C(C(=O)O)OC1 + [H] (hydrogen atom) | 99.5

## CC(=O)c1csc(C(C)(C)C)n1

C-C: [CH3] (methyl radical) + CC(C)(C)c1nc([C]=O)cs1 | 87.8
C-C: C[C]=O (acetyl radical) + CC(C)(C)c1n[c]cs1 | 100.6
C-C: CC(=O)c1cs[c]n1 + C[C](C)C (tert-butyl radical) | 102.0
C-C: C[C](C)c1nc(C(C)=O)cs1 + [CH3] (methyl radical) | 73.6
C-H: [CH2]C(=O)c1csc(C(C)(C)C)n1 + [H] (hydrogen atom) | 95.6
C-H: CC(=O)c1[c]sc(C(C)(C)C)n1 + [H] (hydrogen atom) | 119.7
C-H: [CH2]C(C)(C)c1nc(C(C)=O)cs1 + [H] (hydrogen atom) | 102.0

## CC(C)CC#CCCl

C-C: [CH3] (methyl radical) + C[CH]CC#CCCl | 90.0
C-C: C[CH]C (isopropyl radical) + [CH2]C#CCCl | 77.5
C-C: [CH2]C(C)C + [C]#CCCl | 126.7
C-C: [C]#CCC(C)C + [CH2]Cl | 120.0
C-Cl: [CH2]C#CCC(C)C + [Cl] (chlorine atom) | 70.1
C-H: [CH2]C(C)CC#CCCl + [H] (hydrogen atom) | 102.3
C-H: C[C](C)CC#CCCl + [H] (hydrogen atom) | 97.8
C-H: CC(C)[CH]C#CCCl + [H] (hydrogen atom) | 89.4
C-H: CC(C)CC#C[CH]Cl + [H] (hydrogen atom) | 86.8

## CC(=O)COCc1ccncc1

C-C: [CH3] (methyl radical) + O=[C]COCc1ccncc1 | 84.6
C-C: C[C]=O (acetyl radical) + [CH2]OCc1ccncc1 | 79.2
C-O: [CH2]C(C)=O + [O]Cc1ccncc1 | 78.5
C-O: CC(=O)C[O] + [CH2]c1ccncc1 | 72.6
C-C: [CH2]OCC(C)=O + [c]1ccncc1 | 98.9
C-H: [CH2]C(=O)COCc1ccncc1 + [H] (hydrogen atom) | 95.7
C-H: CC(=O)[CH]OCc1ccncc1 + [H] (hydrogen atom) | 85.0
C-H: CC(=O)CO[CH]c1ccncc1 + [H] (hydrogen atom) | 83.6
C-H: CC(=O)COCc1[c]cncc1 + [H] (hydrogen atom) | 113.1
C-H: CC(=O)COCc1c[c]ncc1 + [H] (hydrogen atom) | 107.3

## CC(C)CNC(=O)c1cccc(C(=O)O)c1

C-C: [CH3] (methyl radical) + C[CH]CNC(=O)c1cccc(C(=O)O)c1 | 89.4
C-C: C[CH]C (isopropyl radical) + [CH2]NC(=O)c1cccc(C(=O)O)c1 | 82.0
C-N: [CH2]C(C)C + [NH]C(=O)c1cccc(C(=O)O)c1 | 96.2
C-N: CC(C)C[NH] + O=[C]c1cccc(C(=O)O)c1 | 97.4
C-C: CC(C)CN[C]=O + O=C(O)c1c[c]ccc1 | 101.7
C-C: CC(C)CNC(=O)c1c[c]ccc1 + O=[C]O | 107.1
C-O: CC(C)CNC(=O)c1cccc([C]=O)c1 + [OH] (hydroxyl radical) | 109.9
C-H: [CH2]C(C)CNC(=O)c1cccc(C(=O)O)c1 + [H] (hydrogen atom) | 102.1
C-H: C[C](C)CNC(=O)c1cccc(C(=O)O)c1 + [H] (hydrogen atom) | 98.2
C-H: CC(C)[CH]NC(=O)c1cccc(C(=O)O)c1 + [H] (hydrogen atom) | 95.0
N-H: CC(C)C[N]C(=O)c1cccc(C(=O)O)c1 + [H] (hydrogen atom) | 106.7
C-H: CC(C)CNC(=O)c1[c]ccc(C(=O)O)c1 + [H] (hydrogen atom) | 111.5
C-H: CC(C)CNC(=O)c1c[c]cc(C(=O)O)c1 + [H] (hydrogen atom) | 113.2
C-H: CC(C)CNC(=O)c1cc[c]c(C(=O)O)c1 + [H] (hydrogen atom) | 114.1
O-H: CC(C)CNC(=O)c1cccc(C([O])=O)c1 + [H] (hydrogen atom) | 109.9
C-H: CC(C)CNC(=O)c1[c]c(C(=O)O)ccc1 + [H] (hydrogen atom) | 111.8

## O=C(O)C1CN([N+](=O)[O-])CCO1

C-O: O=[C]C1CN([N+](=O)[O-])CCO1 + [OH] (hydroxyl radical) | 109.2
C-C: O=[C]O + O=[N+]([O-])N1C[CH]OCC1 | 87.2
O-H: [O]C(=O)C1CN([N+](=O)[O-])CCO1 + [H] (hydrogen atom) | 111.1
C-H: O=C(O)[C]1CN([N+](=O)[O-])CCO1 + [H] (hydrogen atom) | 88.8
C-H: O=C(O)C1[CH]N([N+](=O)[O-])CCO1 + [H] (hydrogen atom) | 94.5
C-H: O=C(O)C1CN([N+](=O)[O-])[CH]CO1 + [H] (hydrogen atom) | 95.7
C-H: O=C(O)C1CN([N+](=O)[O-])C[CH]O1 + [H] (hydrogen atom) | 98.6
N-N: O=C(O)C1C[N]CCO1 + O=[N+][O-] | 46.5

## CP(C)C1CCN1

C-P: [CH3] (methyl radical) + C[P]C1CCN1 | 75.0
C-P: C[P]C + [CH]1CCN1 | 69.1
C-H: [CH2]P(C)C1CCN1 + [H] (hydrogen atom) | 98.0
C-H: CP(C)[C]1CCN1 + [H] (hydrogen atom) | 89.4
C-H: CP(C)C1[CH]CN1 + [H] (hydrogen atom) | 99.9
C-H: CP(C)C1C[CH]N1 + [H] (hydrogen atom) | 94.9
N-H: CP(C)C1CC[N]1 + [H] (hydrogen atom) | 92.2